# Binding of pairs of molecules, calculated (gas phase, best geometry found, against the relaxed molecules far apart, machine-learned potential, ±0.1 kcal/mol)

pair: interaction energy (kcal/mol)
- C=C(C)[C@@H](C)Cl with chlorobenzene (Clc1ccccc1): -4.6
- CN(CS)N=O with pyridine (c1ccncc1): -5.4